Bonds broken and formed, calculated (isolated molecules, 298.15 K, bond dissociation enthalpies in kcal/mol, from a machine-learned potential, ±0.5 kcal/mol)

COCC(C)(C)Br + [H][H] -> Br + COCC(C)C
Broken: Br-C in COCC(C)(C)Br 71.8, H-H in [H][H] 104.1
Formed: Br-H in Br 87.2, C-H in COCC(C)C 97.9
ΔH = 175.9 - 185.1 = -9.2 kcal/mol

COCNC(=O)CS + CCl -> CNC(=O)CS + COCCl
Broken: N-C in COCNC(=O)CS 97.7, C-Cl in CCl 83.6
Formed: N-C in CNC(=O)CS 96.5, C-Cl in COCCl 83.4
ΔH = 181.3 - 179.9 = 1.4 kcal/mol